Relaxed molecules: computed positions (Å); atoms in the order of the SMILES, hydrogens last

28
C9H17OP
C 1.582 0.571 -3.722
P 0.458 0.347 -2.288
C -0.319 2.007 -2.246
C 1.710 0.586 -0.933
C 1.008 0.588 0.400
O 0.673 1.626 0.933
C 0.702 -0.763 1.007
C -0.347 -0.703 2.091
C -0.908 -2.031 2.647
C -2.299 -1.362 2.709
C -1.788 -0.317 1.692
H 2.165 1.490 -3.639
H 0.988 0.609 -4.634
H 2.259 -0.278 -3.796
H -1.031 2.090 -3.066
H 0.423 2.802 -2.331
H -0.859 2.133 -1.308
H 2.409 -0.251 -0.995
H 2.238 1.530 -1.069
H 0.388 -1.435 0.202
H 1.647 -1.166 1.390
H -0.011 -0.061 2.905
H -0.882 -2.809 1.883
H -0.481 -2.423 3.568
H -3.163 -1.963 2.434
H -2.475 -0.910 3.683
H -2.085 0.720 1.818
H -2.000 -0.630 0.667

SMILES: CP(C)CC(=O)CC1CCC1


18
C5H8ClNO3
O -0.045 0.744 -1.152
C 0.662 -0.120 -0.702
C 0.693 -1.542 -1.201
C -0.706 -2.034 -1.499
Cl -1.662 -2.129 0.008
O 1.533 0.042 0.307
N 1.771 1.420 0.685
C 0.821 1.912 1.375
C -0.514 1.327 1.742
O -1.520 1.986 1.001
H 1.194 -2.181 -0.480
H 1.276 -1.544 -2.125
H -1.229 -1.349 -2.159
H -0.691 -3.029 -1.927
H 1.014 2.939 1.666
H -0.533 0.248 1.594
H -0.711 1.535 2.791
H -1.354 1.773 0.075

SMILES: O=C(CCCl)O/N=C\CO


20
C6H9NO3S
C -1.313 1.943 2.008
S 0.255 1.867 1.138
O -0.070 2.034 -0.307
C 0.594 0.158 1.492
C 0.450 -0.886 0.676
C -0.098 -0.904 -0.722
C -0.912 -2.158 -0.963
O -1.280 -2.893 -0.082
C 1.046 -0.879 -1.742
N 1.454 0.354 -2.097
O 1.517 -1.918 -2.170
H -1.685 2.959 1.900
H -1.994 1.227 1.554
H -1.148 1.711 3.059
H 1.026 0.032 2.477
H 0.766 -1.852 1.050
H -0.746 -0.045 -0.897
H -1.171 -2.349 -2.016
H 1.059 1.169 -1.649
H 2.248 0.431 -2.707

SMILES: C[S@](=O)/C=C\[C@H](C=O)C(N)=O


28
C11H13N3O
C -1.479 0.257 -0.691
N -0.114 0.650 -0.991
C 0.098 1.991 -1.506
C 0.443 1.987 -2.997
C -0.626 1.374 -3.784
N -1.499 0.880 -4.360
C 0.998 -0.085 -0.728
O 2.115 0.352 -0.978
C 0.824 -1.445 -0.077
C 0.433 -1.317 1.374
C -0.588 -2.078 1.931
C -0.898 -1.918 3.276
N -0.272 -1.063 4.087
C 0.710 -0.336 3.544
C 1.096 -0.424 2.214
H -1.539 -0.810 -0.513
H -2.118 0.494 -1.539
H -1.849 0.775 0.196
H -0.811 2.564 -1.331
H 0.922 2.454 -0.969
H 0.602 3.005 -3.348
H 1.364 1.427 -3.145
H 0.101 -2.059 -0.612
H 1.796 -1.928 -0.158
H -1.139 -2.790 1.330
H -1.691 -2.503 3.725
H 1.212 0.353 4.211
H 1.902 0.192 1.835

SMILES: CN(CCC#N)C(=O)Cc1ccncc1


26
C12H14
C 2.335 -0.190 3.279
C 2.847 0.079 2.078
C 3.255 1.444 1.626
C 2.473 1.970 0.456
C 1.366 1.411 -0.053
C 0.652 1.981 -1.178
C -0.463 1.479 -1.753
C -1.150 0.271 -1.359
C -2.259 -0.167 -1.991
C -2.957 -1.352 -1.634
C -3.570 -2.356 -1.353
C -4.307 -3.567 -1.006
H 2.180 0.595 4.007
H 2.059 -1.195 3.563
H 2.982 -0.728 1.366
H 4.315 1.433 1.351
H 3.171 2.146 2.460
H 2.846 2.885 0.007
H 0.984 0.503 0.396
H 1.061 2.900 -1.583
H -0.893 2.019 -2.588
H -0.766 -0.308 -0.531
H -2.654 0.404 -2.823
H -3.632 -4.333 -0.627
H -5.049 -3.358 -0.237
H -4.823 -3.966 -1.876

SMILES: C=CC/C=C/C=C\C=C\C#CC


20
C9H7F3O
F -3.380 -1.720 -2.202
C -2.982 -1.266 -1.013
F -3.813 -0.294 -0.650
F -3.110 -2.269 -0.135
C -1.552 -0.808 -1.059
O -1.334 0.433 -1.696
C -1.105 0.351 -0.282
C 0.296 0.465 0.188
C 0.545 0.783 1.521
C 1.851 0.865 1.990
C 2.914 0.638 1.123
C 2.668 0.331 -0.211
C 1.363 0.243 -0.679
H -0.848 -1.600 -1.293
H -1.853 0.868 0.309
H -0.285 0.967 2.192
H 2.037 1.110 3.026
H 3.931 0.707 1.484
H 3.493 0.166 -0.890
H 1.165 0.026 -1.720

SMILES: FC(F)(F)[C@H]1O[C@@H]1c1ccccc1